Conformers, computed (isolated molecules, atoms numbered as in the SMILES, hydrogens last, ±0.004 eV):

**FC[C@H]1C=C[C@H](Cc2ccccc2)C=C1**

conformer  shape                                                 ΔE (eV)
1          F1-C2-C3-C4 62°; C5-C6-C7-C8 172°; C6-C7-C8-C9 103°   0.000
2          F1-C2-C3-C4 62°; C5-C6-C7-C8 -65°; C6-C7-C8-C9 89°    0.013
3          F1-C2-C3-C4 -62°; C5-C6-C7-C8 63°; C6-C7-C8-C9 75°    0.043
4          F1-C2-C3-C4 -62°; C5-C6-C7-C8 -61°; C6-C7-C8-C9 -89°  0.046

**FC[C@H]1C=C[C@@H](Cl)C=C1**

conformer  shape             ΔE (eV)
1          F1-C2-C3-C4 173°  0.000
2          F1-C2-C3-C4 -63°  0.060